Distorted molecules, calculated positions (bohr), displacements from the relaxed shape (bohr), forces (hartree/bohr, ±0.00018) and work on the way back, half of force times distance (hartree). Atoms in the order of the SMILES, hydrogens last

# O=C1NC(=O)[C@H](c2ccco2)N1

atom	x (bohr)	y (bohr)	z (bohr)	dx (bohr)	dy (bohr)	dz (bohr)	Fx (hartree/bohr)	Fy (hartree/bohr)	Fz (hartree/bohr)	work (hartree)
O1	2.393	4.961	-4.383	0.152	0.074	-0.087	-0.0596	-0.0245	0.0841	0.0091
C2	0.998	4.091	-2.589	0.014	0.111	0.045	0.0216	-0.0549	-0.1298	0.0058
N3	0.956	4.559	-0.128	-0.012	-0.194	-0.024	0.0952	0.1375	0.0411	0.0144
C4	-0.460	3.226	1.395	0.026	-0.020	-0.024	-0.0601	-0.0258	0.0505	0.0011
O5	-0.966	3.479	3.669	-0.123	0.023	0.018	0.0202	-0.0024	-0.0499	0.0017
C6	-1.631	1.292	-0.423	-0.048	0.094	-0.095	0.0184	-0.0389	0.0240	0.0034
C7	-0.601	-1.284	0.365	0.084	0.081	-0.011	-0.0966	-0.0377	0.0079	0.0056
C8	-1.963	-3.481	1.024	-0.068	0.020	-0.083	0.0617	0.0012	0.0027	0.0022
C9	-0.015	-5.367	1.527	-0.056	-0.025	-0.025	0.0323	0.0754	-0.0256	0.0015
C10	2.308	-4.146	1.053	0.049	0.024	0.000	-0.0849	-0.0310	0.0121	0.0025
O11	1.782	-1.805	0.353	-0.078	-0.069	0.023	0.0619	0.0444	-0.0130	0.0041
N12	-0.754	1.961	-2.857	-0.018	-0.088	-0.060	0.0318	0.0651	-0.0075	0.0029
H13	2.092	6.241	0.489	0.090	0.019	-0.025	-0.0372	-0.0552	-0.0148	0.0020
H14	-3.661	1.403	-0.255	-0.025	0.167	-0.097	-0.0056	-0.0076	0.0042	0.0008
H15	-3.884	-3.896	1.262	0.019	-0.165	-0.050	-0.0234	0.0068	-0.0007	0.0008
H16	-0.132	-7.196	2.108	0.063	0.070	-0.050	-0.0101	-0.0459	0.0142	0.0023
H17	4.170	-4.722	1.114	-0.028	0.047	0.006	0.0322	-0.0065	0.0004	0.0006
H18	-0.543	0.738	-4.288	0.042	-0.116	-0.025	0.0021	-0.0001	-0.0001	-0.0001

Sum of the work: 0.0608 hartree. Energy above the relaxed shape: 0.0631 hartree

# O=[N+]([O-])c1ccc(-c2ccco2)s1

atom	x (bohr)	y (bohr)	z (bohr)	dx (bohr)	dy (bohr)	dz (bohr)	Fx (hartree/bohr)	Fy (hartree/bohr)	Fz (hartree/bohr)	work (hartree)
O1	0.901	-7.776	2.976	0.198	-0.015	0.034	-0.0453	0.0531	0.0198	0.0045
N2	-0.754	-6.154	4.049	0.008	0.093	0.140	0.1550	-0.0558	-0.1227	0.0106
O3	-1.986	-6.797	5.673	0.149	-0.122	-0.044	-0.0858	-0.0093	0.0942	0.0079
C4	-0.568	-3.650	2.950	0.293	0.122	0.137	0.1257	-0.2383	-0.0197	-0.0025
C5	-2.002	-2.109	3.563	0.345	-0.296	-0.025	-0.2805	0.3174	0.1403	0.0971
C6	-2.028	0.300	2.102	-0.083	-0.046	0.029	0.0579	0.0234	-0.0158	0.0032
C7	0.189	0.305	0.178	0.360	0.360	-0.033	-0.1784	-0.2783	0.3007	0.0872
C8	0.893	1.665	-1.493	0.198	-0.069	0.159	-0.0008	0.1557	-0.1024	0.0136
C9	2.267	1.540	-3.384	-0.156	-0.067	0.173	0.1379	0.0090	-0.1477	0.0238
C10	2.448	3.899	-4.653	0.024	-0.134	0.083	-0.0409	0.0281	-0.0101	0.0028
C11	0.484	5.319	-3.740	-0.221	-0.123	-0.276	0.0842	-0.2402	0.0451	0.0008
O12	-0.271	3.813	-1.489	0.101	-0.262	0.086	-0.0496	0.1124	-0.0293	0.0185
S13	0.782	-3.164	0.325	-0.245	-0.088	0.046	0.0939	0.0318	-0.1047	0.0153
H14	-3.562	-1.979	5.292	0.078	-0.024	0.136	0.0489	-0.0176	-0.0454	0.0010
H15	-3.088	2.122	2.725	-0.190	-0.009	0.406	0.0212	-0.0393	-0.0140	0.0047
H16	3.553	0.284	-4.112	-0.001	0.293	-0.063	0.0213	-0.0448	0.0010	0.0066
H17	3.693	4.545	-6.120	0.144	-0.096	0.195	0.0020	-0.0093	-0.0048	-0.0001
H18	-0.050	6.911	-3.480	-0.101	-0.443	0.173	-0.0664	0.2020	0.0157	0.0400

Sum of the work: 0.3349 hartree. Energy above the relaxed shape: 0.3148 hartree